# Calculated reaction energies (isolated molecules, 298.15 K, machine-learned potential, ±0.8 kcal/mol)

reaction: type | reaction enthalpy (kcal/mol) | Gibbs energy of reaction (kcal/mol) | log10 K
C#CC(SC)n1ncc(C(Br)=NO)c1Cl + hydrogen chloride (Cl) → C#CC(SC)n1cc(C(Br)=NO)cn1 + chlorine (ClCl): reverse of the chlorination of the aromatic ring | 23.5 | 22.7 | -16.7
propyne (C#CC) + CSCn1cc(C(Br)=NO)cn1 → C#CC(SC)n1cc(C(Br)=NO)cn1 + methane (C): reverse of the exchange of groups with methane | 1.1 | 2.8 | -2.1
C#CC(SC)n1cc(C(Br)=NO)c(Cl)n1 + hydrogen chloride (Cl) → C#CC(SC)n1cc(C(Br)=NO)cn1 + chlorine (ClCl): reverse of the chlorination of the aromatic ring | 25.6 | 24.8 | -18.2
C#CC(SC)n1cc(C)cn1 + ON=CBr → C#CC(SC)n1cc(C(Br)=NO)cn1 + methane (C): reverse of the exchange of groups with methane | -8.7 | -5.1 | 3.8